Calculated bond dissociation enthalpy by substituent (isolated molecules, 298.15 K, ±0.02 eV)

| substituent | molecule | product | bond dissociation enthalpy (eV) |
| --- | --- | --- | --- |
| fluoro | C#CCC(=O)OCF | C#C[CH]C(=O)OCF + [H] | 3.711 |
| mercapto | C#CCC(=O)OCS | C#C[CH]C(=O)OCS + [H] | 3.712 |
| H | C#CCC(=O)OC | C#C[CH]C(=O)OC + [H] | 3.714 |
| acetamido | C#CCC(=O)OCNC(C)=O | C#C[CH]C(=O)OCNC(C)=O + [H] | 3.715 |
| acetoxy | C#CCC(=O)OCOC(C)=O | C#C[CH]C(=O)OCOC(C)=O + [H] | 3.717 |
| vinyl | C#CCC(=O)OCC=C | C#C[CH]C(=O)OCC=C + [H] | 3.718 |
| cyclopropyl | C#CCC(=O)OCC1CC1 | C#C[CH]C(=O)OCC1CC1 + [H] | 3.720 |
| aminomethyl | C#CCC(=O)OCCN | C#C[CH]C(=O)OCCN + [H] | 3.743 |

| substituent | molecule | product | bond dissociation enthalpy (eV) |
| --- | --- | --- | --- |
| tert-butyl | CC(CC=O)CC(C)(C)C | [CH3] + CC(C)(C)C[CH]CC=O | 3.731 |
| methylthio | CSCC(C)CC=O | CSC[CH]CC=O + [CH3] | 3.790 |
| carbamoyl | CC(CC=O)CC(N)=O | [CH3] + NC(=O)C[CH]CC=O | 3.800 |
| methyl | CCC(C)CC=O | CC[CH]CC=O + [CH3] | 3.816 |
| acetyl | CC(=O)CC(C)CC=O | CC(=O)C[CH]CC=O + [CH3] | 3.825 |
| carboxy | CC(CC=O)CC(=O)O | [CH3] + O=CC[CH]CC(=O)O | 3.861 |
| ethynyl | C#CCC(C)CC=O | C#CC[CH]CC=O + [CH3] | 3.911 |
| cyano | CC(CC#N)CC=O | [CH3] + N#CC[CH]CC=O | 3.931 |

| substituent | molecule | product | bond dissociation enthalpy (eV) |
| --- | --- | --- | --- |
| hydroxymethyl | NC(CO)C(=O)NCc1ccccc1 | NC(CO)C(=O)N[CH]c1ccccc1 + [H] | 3.544 |
| methyl | CC(N)C(=O)NCc1ccccc1 | CC(N)C(=O)N[CH]c1ccccc1 + [H] | 3.545 |
| phenyl | NC(C(=O)NCc1ccccc1)c1ccccc1 | NC(C(=O)N[CH]c1ccccc1)c1ccccc1 + [H] | 3.547 |
| methoxycarbonyl | COC(=O)C(N)C(=O)NCc1ccccc1 | COC(=O)C(N)C(=O)N[CH]c1ccccc1 + [H] | 3.560 |
| fluoro | NC(F)C(=O)NCc1ccccc1 | NC(F)C(=O)N[CH]c1ccccc1 + [H] | 3.578 |
| carboxy | NC(C(=O)O)C(=O)NCc1ccccc1 | NC(C(=O)O)C(=O)N[CH]c1ccccc1 + [H] | 3.582 |
| mercapto | NC(S)C(=O)NCc1ccccc1 | NC(S)C(=O)N[CH]c1ccccc1 + [H] | 3.611 |
| difluoromethyl | NC(C(=O)NCc1ccccc1)C(F)F | NC(C(=O)N[CH]c1ccccc1)C(F)F + [H] | 3.718 |